**Calculated geometry and vibrations (gas phase, Å, at the energy minimum)**

CC(=O)C[C@H]1CC[C@@H](Oc2ccccc2)C1=O, C14H16O3:

33
CC(=O)C[C@H]1CC[C@@H](Oc2ccccc2)C1=O C14H16O3
H -2.5241 0.3164 1.5437
C -1.8331 -1.7562 -0.2843
C -2.2662 -0.2998 -0.5007
O 0.4258 -1.2990 -0.7676
C 3.9129 -1.4417 -1.7040
H 1.8329 -1.6840 1.5459
C 3.7893 -1.7768 0.6680
H -3.3262 4.7754 0.2024
H -1.8285 -2.3534 -1.1929
C -2.6538 2.7659 0.4714
H -1.7638 0.1019 -1.3819
C -0.4437 -1.6374 0.3111
C 1.7789 -1.4290 -0.5935
H -0.0847 -2.5213 0.8373
H 2.0215 -1.1496 -2.6969
C -1.4306 1.8857 0.6111
H -0.7762 2.0501 -0.2499
C -1.7701 0.4170 0.7563
H -0.8702 2.2281 1.4864
C 4.5501 -1.6747 -0.4869
O -3.7748 2.3268 0.6063
H -2.4881 -2.2377 0.4448
C 2.5340 -1.3202 -1.7610
C -0.5746 -0.4031 1.2222
H -1.6780 4.6329 0.8703
C -2.3964 4.2173 0.1638
H -1.9568 4.3054 -0.8303
H 4.4920 -1.3584 -2.6128
C 2.4008 -1.6512 0.6300
H 5.6252 -1.7685 -0.4430
H 4.2718 -1.9449 1.6206
H -3.3381 -0.1890 -0.6382
O 0.1429 -0.1272 2.1524

Frequencies (harmonic, cm-1): 13, 38, 46, 51, 90, 100, 114, 131, 169, 205, 243, 263, 316, 332, 379, 420, 446, 470, 503, 514, 557, 580, 611, 621, 664, 675, 703, 765, 811, 812, 832, 837, 866, 893, 907, 937, 956, 973, 980, 997, 998, 1017, 1029, 1048, 1053, 1098, 1107, 1149, 1163, 1170, 1186, 1198, 1201, 1205, 1254, 1268, 1276, 1307, 1324, 1326, 1346, 1353, 1363, 1370, 1390, 1408, 1457, 1475, 1482, 1486, 1492, 1508, 1532, 1639, 1650, 1774, 1796, 3025, 3033, 3045, 3050, 3061, 3070, 3087, 3115, 3126, 3135, 3164, 3184, 3191, 3203, 3211, 3230
Zero-point energy: 171.0 kcal/mol
Entropy at 298.15 K (vibrations below 60 cm^-1 counted as 60): 535.0 J/(mol K)
Rotational constants (GHz): 0.962, 0.229, 0.218

N#CC1=C[C@H]1c1ccccc1, C10H7N:

18
N#CC1=C[C@H]1c1ccccc1 C10H7N
C -2.1425 -0.6079 1.2343
C 1.9258 -0.7362 -1.6200
C -0.2039 -0.3108 -0.1819
C -1.5132 -0.7516 0.0029
C 0.4661 0.2835 0.8881
N 2.0524 2.8564 -2.6860
C -0.1618 0.4286 2.1188
C 1.5375 0.4526 -1.9681
H -2.0410 -1.2099 -0.8236
C -1.4674 -0.0180 2.2965
H 1.4797 0.6393 0.7581
C 0.4471 -0.4879 -1.5101
H -0.1984 -0.9133 -2.2724
H -1.9547 0.0958 3.2542
H -3.1581 -0.9544 1.3624
H 0.3670 0.8939 2.9386
H 2.7285 -1.4242 -1.4305
C 1.8369 1.7641 -2.3615

Frequencies (harmonic, cm-1): 27, 61, 164, 181, 224, 337, 366, 410, 474, 502, 573, 623, 628, 656, 710, 751, 784, 819, 858, 930, 953, 989, 1004, 1007, 1017, 1048, 1065, 1102, 1155, 1174, 1200, 1256, 1308, 1352, 1393, 1490, 1534, 1634, 1654, 1781, 2274, 3114, 3172, 3177, 3189, 3198, 3210, 3286
Zero-point energy: 85.5 kcal/mol
Entropy at 298.15 K (vibrations below 60 cm^-1 counted as 60): 397.9 J/(mol K)
Rotational constants (GHz): 2.547, 0.647, 0.595

CC(C)C/C=N\CS(C)(=O)=O, C7H15NO2S:

26
CC(C)C/C=N\CS(C)(=O)=O C7H15NO2S
H 1.9373 -0.4519 -2.7500
H 2.6263 1.0280 -0.8700
H 3.8592 -1.1015 -1.2408
C 1.2477 0.2603 0.5719
C 1.3020 -0.3260 -1.8736
C 2.1344 0.0721 -0.6608
H -4.2731 0.8396 0.6867
H -0.7524 -0.1698 2.1758
O -3.1312 -1.5197 1.6146
C 3.2081 -0.9691 -0.3773
H 0.5441 0.4217 -2.1086
H -3.1102 1.1604 -0.6430
H 0.7368 -0.6772 0.7878
O -1.6122 -1.2051 -0.3265
C 0.2671 1.3813 0.3816
C -3.6402 0.3993 -0.0782
C -1.4684 0.4805 1.6679
H 0.6236 2.2091 -0.2319
H -2.1403 0.9138 2.4062
N -0.9150 1.5245 0.8381
H 1.8779 0.5052 1.4340
H 0.7807 -1.2645 -1.6840
S -2.4557 -0.6518 0.6948
H 2.7498 -1.9339 -0.1536
H -4.2228 -0.2419 -0.7352
H 3.8265 -0.6834 0.4739

Frequencies (harmonic, cm-1): 40, 49, 56, 97, 143, 178, 208, 220, 231, 263, 297, 319, 356, 372, 387, 436, 450, 484, 551, 603, 699, 763, 829, 866, 932, 939, 960, 971, 976, 993, 1001, 1015, 1063, 1146, 1166, 1179, 1207, 1224, 1268, 1294, 1302, 1352, 1369, 1374, 1390, 1411, 1421, 1429, 1456, 1461, 1465, 1486, 1491, 1500, 1512, 1514, 1705, 3011, 3016, 3029, 3034, 3048, 3065, 3087, 3103, 3106, 3109, 3112, 3118, 3124, 3172, 3182
Zero-point energy: 138.9 kcal/mol
Entropy at 298.15 K (vibrations below 60 cm^-1 counted as 60): 475.2 J/(mol K)
Rotational constants (GHz): 1.807, 0.511, 0.483

O=C(CO)SCC1CCC1, C7H12O2S:

22
O=C(CO)SCC1CCC1 C7H12O2S
H 2.2222 3.4311 -0.1057
C 0.4410 2.0912 0.3120
O -0.2551 -2.3755 0.1576
H -0.0258 2.1346 1.2928
C 1.9451 2.4247 0.1974
C -1.3521 -1.8697 0.2421
H 0.1893 -0.8237 -1.7067
H -1.1058 -3.8565 1.2853
C -2.4645 -2.5452 1.0218
H 0.9806 -0.0112 0.5115
H -0.1476 2.6841 -0.3904
H 2.9580 0.6696 -0.8341
H 2.4745 2.1700 1.1137
H -2.7764 -1.8718 1.8249
S -1.7995 -0.3424 -0.5053
H 1.9141 1.6766 -1.8587
C -0.2116 0.0861 -1.2623
H -3.3186 -2.6863 0.3548
H -0.4600 0.7892 -2.0581
O -2.0339 -3.7716 1.5379
C 2.0688 1.2952 -0.8482
C 0.7573 0.7016 -0.2824

Frequencies (harmonic, cm-1): 40, 46, 60, 78, 142, 152, 218, 286, 342, 365, 396, 406, 509, 519, 619, 735, 775, 793, 809, 850, 912, 939, 964, 985, 1007, 1020, 1048, 1112, 1142, 1146, 1201, 1218, 1258, 1259, 1262, 1265, 1273, 1290, 1307, 1310, 1387, 1451, 1454, 1483, 1491, 1500, 1518, 1726, 3026, 3050, 3053, 3057, 3062, 3072, 3079, 3118, 3122, 3122, 3137, 3740
Zero-point energy: 115.4 kcal/mol
Entropy at 298.15 K (vibrations below 60 cm^-1 counted as 60): 444.2 J/(mol K)
Rotational constants (GHz): 2.616, 0.518, 0.490